**Conformers, computed (gas phase, atoms numbered as in the SMILES, hydrogens last, from a machine-learned potential, ±0.4 kJ/mol)**

CN[C@@H]1S[C@@H]1NOCCC[C@H]1CCOCC[C@@H]1OC(F)(F)F

conformer  shape                                                                                       relative energy (kJ/mol)
1          C1-N2-C3-S4 -79°; S4-C5-N6-O7 74°; C5-N6-O7-C8 106°; N6-O7-C8-C9 -175°; O7-C8-C9-C10 178°   0.00
2          C1-N2-C3-S4 -74°; S4-C5-N6-O7 -166°; C5-N6-O7-C8 -75°; N6-O7-C8-C9 171°; O7-C8-C9-C10 -78°  2.87
3          C1-N2-C3-S4 -73°; S4-C5-N6-O7 84°; C5-N6-O7-C8 119°; N6-O7-C8-C9 -180°; O7-C8-C9-C10 174°   3.97
4          C1-N2-C3-S4 172°; S4-C5-N6-O7 68°; C5-N6-O7-C8 99°; N6-O7-C8-C9 -174°; O7-C8-C9-C10 51°     4.07
5          C1-N2-C3-S4 -75°; S4-C5-N6-O7 178°; C5-N6-O7-C8 107°; N6-O7-C8-C9 -166°; O7-C8-C9-C10 176°  4.15

CN[C@@H]1SC[C@@H](CC(N)=O)[C@@]1(C(=O)Nc1nnc[nH]1)C(=O)OC

conformer  shape                                                                                                                                                                                               relative energy (kJ/mol)
1          C1-N2-C3-S4 -74°; C5-C6-C7-C8 -72°; C6-C7-C8-N9 171°; C7-C8-N9-H34 9°; C6-C11-C12-O13 84°; hydrogen bond N14-H···N2 1.83 Å; hydrogen bond N19-H···O13 2.07 Å                                        0.00
2          C1-N2-C3-S4 45°; C5-C6-C7-C8 -72°; C6-C7-C8-N9 167°; C7-C8-N9-H34 175°; C6-C11-C12-O13 79°; hydrogen bond N14-H···N2 1.80 Å; hydrogen bond N19-H···O13 2.06 Å                                       3.59
3          C1-N2-C3-S4 -61°; C5-C6-C7-C8 168°; C6-C7-C8-N9 101°; C7-C8-N9-H34 -5°; C6-C11-C12-O13 43°; hydrogen bond N2-H···O21 2.16 Å; hydrogen bond N14-H···N2 1.79 Å; hydrogen bond N19-H···O13 2.06 Å      10.50
4          C1-N2-C3-S4 -69°; C5-C6-C7-C8 -167°; C6-C7-C8-N9 66°; C7-C8-N9-H34 -171°; C6-C11-C12-O13 -95°; hydrogen bond N2-H···O13 2.10 Å; hydrogen bond N14-H···O21 1.87 Å; hydrogen bond N19-H···O13 2.07 Å  16.18
5          C1-N2-C3-S4 -69°; C5-C6-C7-C8 -75°; C6-C7-C8-N9 -97°; C7-C8-N9-H34 173°; C6-C11-C12-O13 -94°; hydrogen bond N2-H···O13 2.11 Å; hydrogen bond N14-H···O21 1.91 Å; hydrogen bond N19-H···O13 2.07 Å   16.74

CN[C@@H]1SC[C@H](CC(N)=O)[C@@]1(C(=O)Nc1nnc[nH]1)C(=O)OC

conformer  shape                                                                                                                                                              relative energy (kJ/mol)
1          C1-N2-C3-S4 -68°; C5-C6-C7-C8 95°; C6-C7-C8-N9 74°; C7-C8-N9-H34 -170°; C6-C11-C12-O13 54°; hydrogen bond N14-H···N2 1.85 Å; hydrogen bond N19-H···O13 2.09 Å      0.00
2          C1-N2-C3-S4 -144°; C5-C6-C7-C8 90°; C6-C7-C8-N9 80°; C7-C8-N9-H34 -171°; C6-C11-C12-O13 39°; hydrogen bond N14-H···N2 1.83 Å; hydrogen bond N19-H···O13 2.07 Å     8.74
3          C1-N2-C3-S4 -71°; C5-C6-C7-C8 69°; C6-C7-C8-N9 -149°; C7-C8-N9-H34 -3°; C6-C11-C12-O13 -68°; hydrogen bond N2-H···O13 2.21 Å; hydrogen bond N19-H···O13 2.07 Å     14.65
4          C1-N2-C3-S4 -67°; C5-C6-C7-C8 73°; C6-C7-C8-N9 -156°; C7-C8-N9-H34 -175°; C6-C11-C12-O13 -125°; hydrogen bond N2-H···O13 2.05 Å; hydrogen bond N19-H···O13 2.09 Å  19.00
5          C1-N2-C3-S4 -64°; C5-C6-C7-C8 73°; C6-C7-C8-N9 -177°; C7-C8-N9-H34 -178°; C6-C11-C12-O13 9°; hydrogen bond N19-H···O13 2.08 Å                                      25.60

CN[C@@H]1SC[C@H](CC(N)=O)[C@]1(C(=O)Nc1nnc[nH]1)C(=O)OC

conformer  shape                                                                                                                                                                                              relative energy (kJ/mol)
1          C1-N2-C3-S4 -69°; C5-C6-C7-C8 -64°; C6-C7-C8-N9 -141°; C7-C8-N9-H34 23°; C6-C11-C12-O13 -13°; hydrogen bond N14-H···N2 2.03 Å; hydrogen bond N19-H···O13 2.08 Å                                    0.00
2          C1-N2-C3-S4 -62°; C5-C6-C7-C8 -76°; C6-C7-C8-N9 -89°; C7-C8-N9-H34 -180°; C6-C11-C12-O13 -40°; hydrogen bond N9-H···O13 2.12 Å; hydrogen bond N14-H···N2 1.92 Å; hydrogen bond N19-H···O13 2.09 Å  7.74
3          C1-N2-C3-S4 -73°; C5-C6-C7-C8 101°; C6-C7-C8-N9 85°; C7-C8-N9-H34 -7°; C6-C11-C12-O13 -81°; hydrogen bond N9-H···O21 2.23 Å; hydrogen bond N19-H···O13 2.06 Å                                      14.49
4          C1-N2-C3-S4 40°; C5-C6-C7-C8 92°; C6-C7-C8-N9 83°; C7-C8-N9-H34 -171°; C6-C11-C12-O13 -20°; hydrogen bond N9-H···O13 2.19 Å; hydrogen bond N14-H···N2 2.00 Å; hydrogen bond N19-H···O13 2.10 Å     16.66
5          C1-N2-C3-S4 -61°; C5-C6-C7-C8 73°; C6-C7-C8-N9 179°; C7-C8-N9-H34 -173°; C6-C11-C12-O13 -88°; hydrogen bond N19-H···O13 2.06 Å                                                                     26.95

CN[C@@H]1SC[C@@H]1N(O)CCO

conformer  shape                                                                                                                                                           relative energy (kJ/mol)
1          C1-N2-C3-S4 -68°; C5-C6-N7-O8 -174°; C6-N7-O8-H20 79°; C6-N7-C9-C10 -178°; N7-C9-C10-O11 -77°; hydrogen bond O8-H···N2 2.08 Å; hydrogen bond O11-H···O8 2.01 Å  0.00
2          C1-N2-C3-S4 -67°; C5-C6-N7-O8 -176°; C6-N7-O8-H20 81°; C6-N7-C9-C10 57°; N7-C9-C10-O11 -80°; hydrogen bond O8-H···N2 2.15 Å                                     11.40
3          C1-N2-C3-S4 -69°; C5-C6-N7-O8 -169°; C6-N7-O8-H20 78°; C6-N7-C9-C10 -83°; N7-C9-C10-O11 -53°; hydrogen bond O8-H···N2 2.06 Å                                    11.47
4          C1-N2-C3-S4 -67°; C5-C6-N7-O8 -175°; C6-N7-O8-H20 81°; C6-N7-C9-C10 -175°; N7-C9-C10-O11 179°; hydrogen bond O8-H···N2 2.14 Å                                   12.38
5          C1-N2-C3-S4 -157°; C5-C6-N7-O8 -44°; C6-N7-O8-H20 -62°; C6-N7-C9-C10 170°; N7-C9-C10-O11 -58°; hydrogen bond O8-H···N2 1.87 Å                                   14.66

CN[C@@H]1SC[C@H]1N(O)CCO

conformer  shape                                                                                                                         relative energy (kJ/mol)
1          C1-N2-C3-S4 -70°; C5-C6-N7-O8 62°; C6-N7-O8-H20 -172°; C6-N7-C9-C10 163°; N7-C9-C10-O11 61°; hydrogen bond O8-H···O11 1.98 Å  0.00
2          C1-N2-C3-S4 45°; C5-C6-N7-O8 50°; C6-N7-O8-H20 123°; C6-N7-C9-C10 -77°; N7-C9-C10-O11 -54°                                    4.67
3          C1-N2-C3-S4 -173°; C5-C6-N7-O8 177°; C6-N7-O8-H20 -117°; C6-N7-C9-C10 168°; N7-C9-C10-O11 -59°                                9.20
4          C1-N2-C3-S4 41°; C5-C6-N7-O8 -64°; C6-N7-O8-H20 -75°; C6-N7-C9-C10 49°; N7-C9-C10-O11 57°; hydrogen bond O8-H···O11 1.94 Å    12.56
5          C1-N2-C3-S4 -78°; C5-C6-N7-O8 49°; C6-N7-O8-H20 119°; C6-N7-C9-C10 -169°; N7-C9-C10-O11 58°                                   13.19